**Acidities, calculated (isolated molecules, 298.15 K, from a machine-learned potential, ±2 kJ/mol)**

CN(CC(F)(F)F)C(=O)CCc1ccccc1

ion formed,atom,deprotonation enthalpy (kJ/mol)
CN(CC(F)(F)F)C(=O)[CH-]Cc1ccccc1,C,1513.3

NC(=O)COC(=S)Cc1ccncc1

ion formed,atom,deprotonation enthalpy (kJ/mol)
[NH-]C(=O)COC(=S)Cc1ccncc1,N,1450.9
NC(=O)[CH-]OC(=S)Cc1ccncc1,C,1492.5

CCN(C)C(=O)CC(C)=O

ion formed,atom,deprotonation enthalpy (kJ/mol)
CCN(C)C(=O)[CH-]C(C)=O,C,1459.5
[CH2-]C(=O)CC(=O)N(C)CC,C,1509.6